Bonds broken and formed (calculated, gas phase, 298.15 K, bond dissociation enthalpies in kJ/mol, machine-learned potential, ±1.9 kJ/mol):

CC(Cl)CCO + chloromethane (CCl) → methane (C) + CC(Cl)CC(O)Cl
Broken: H-C in CC(Cl)CCO 398.7, C-Cl in chloromethane (CCl) 349.7
Formed: H-C in methane (C) 438.0, C-Cl in CC(Cl)CC(O)Cl 353.0
ΔH = 748.4 - 791.0 = -42.6 kJ/mol